**Calculated enthalpies of isomers (gas phase, 298.15 K, ±2 kJ/mol)**

C8H15B:

isomer: relative enthalpy (kJ/mol)
- CC#CCBC(C)(C)C: 0.0
- B(CC1CC1)C1CCC1: 32.7

C13H19N3S2:

- C(=N/c1cnsc1)/[C@H]1CCCC[C@H]2NCS[C@H]2C1: 0.0
- c1cnnc(CC[C@H]2CCN[C@H]3SCS[C@H]3C2)c1: 8.4

C4H7N3O5:

- N[C@H](C(=O)NCC(=O)O)[N+](=O)[O-]: 0.0
- NC(=O)COC(=O)[C@H](N)[N+](=O)[O-]: 21.7
- NC(=O)[C@H](N)C(=O)OC[N+](=O)[O-]: 29.2
- CC(=O)NN[C@H](C(=O)O)[N+](=O)[O-]: 109.9
- CN(C[N+](=O)[O-])C(=O)C[N+](=O)[O-]: 354.6
- O=[N+]([O-])[C@H]1CN([N+](=O)[O-])CCO1: 461.4